Conformers, computed (gas phase, atoms numbered as in the SMILES, hydrogens last, machine-learned potential, ±0.004 eV)

COC[C@@H](CN)Cc1ccc(F)cc1

conformer,shape,relative energy (eV)
1,C1-O2-C3-C4 178°; O2-C3-C4-C5 178°; C3-C4-C5-N6 -178°; C4-C5-N6-H23 -179°; C3-C4-C7-C8 -61°,0.000
2,C1-O2-C3-C4 -176°; O2-C3-C4-C5 -60°; C3-C4-C5-N6 -54°; C4-C5-N6-H23 78°; C3-C4-C7-C8 58°,0.010
3,C1-O2-C3-C4 -178°; O2-C3-C4-C5 -64°; C3-C4-C5-N6 -169°; C4-C5-N6-H23 74°; C3-C4-C7-C8 60°,0.014
4,C1-O2-C3-C4 -179°; O2-C3-C4-C5 -55°; C3-C4-C5-N6 -52°; C4-C5-N6-H23 -164°; C3-C4-C7-C8 176°,0.041
5,C1-O2-C3-C4 178°; O2-C3-C4-C5 170°; C3-C4-C5-N6 64°; C4-C5-N6-H23 -75°; C3-C4-C7-C8 173°,0.043

COC[C@@H](CN)Cc1ccco1

conformer,shape,relative energy (eV)
1,C1-O2-C3-C4 -177°; O2-C3-C4-C5 -66°; C3-C4-C5-N6 73°; C4-C5-N6-H21 -46°; C3-C4-C7-C8 61°; hydrogen bond N6-H···O2 2.26 Å,0.000
2,C1-O2-C3-C4 -179°; O2-C3-C4-C5 179°; C3-C4-C5-N6 -63°; C4-C5-N6-H21 174°; C3-C4-C7-C8 -60°,0.003
3,C1-O2-C3-C4 178°; O2-C3-C4-C5 175°; C3-C4-C5-N6 67°; C4-C5-N6-H21 80°; C3-C4-C7-C8 -177°,0.004
4,C1-O2-C3-C4 -179°; O2-C3-C4-C5 -60°; C3-C4-C5-N6 -60°; C4-C5-N6-H21 -55°; C3-C4-C7-C8 172°,0.016
5,C1-O2-C3-C4 -73°; O2-C3-C4-C5 -176°; C3-C4-C5-N6 -179°; C4-C5-N6-H21 165°; C3-C4-C7-C8 -66°,0.020

COC[C@@H](CN)[S@@](C)=O

conformer,shape,relative energy (eV)
1,C1-O2-C3-C4 174°; O2-C3-C4-C5 179°; C3-C4-C5-N6 63°; C4-C5-N6-H18 83°; C3-C4-S7-C8 97°,0.000
2,C1-O2-C3-C4 179°; O2-C3-C4-C5 -180°; C3-C4-C5-N6 -164°; C4-C5-N6-H18 -57°; C3-C4-S7-C8 92°; hydrogen bond N6-H···O9 2.14 Å,0.035
3,C1-O2-C3-C4 -179°; O2-C3-C4-C5 61°; C3-C4-C5-N6 179°; C4-C5-N6-H18 160°; C3-C4-S7-C8 143°,0.046
4,C1-O2-C3-C4 -176°; O2-C3-C4-C5 73°; C3-C4-C5-N6 66°; C4-C5-N6-H18 87°; C3-C4-S7-C8 91°,0.060
5,C1-O2-C3-C4 -178°; O2-C3-C4-C5 -40°; C3-C4-C5-N6 -59°; C4-C5-N6-H18 77°; C3-C4-S7-C8 -66°,0.072

COC[C@@H](CN)[S@](C)=O

conformer,shape,relative energy (eV)
1,C1-O2-C3-C4 180°; O2-C3-C4-C5 151°; C3-C4-C5-N6 46°; C4-C5-N6-H18 180°; C3-C4-S7-C8 54°; hydrogen bond N6-H···O9 2.20 Å,0.000
2,C1-O2-C3-C4 -178°; O2-C3-C4-C5 154°; C3-C4-C5-N6 -68°; C4-C5-N6-H18 -73°; C3-C4-S7-C8 60°,0.052
3,C1-O2-C3-C4 175°; O2-C3-C4-C5 -62°; C3-C4-C5-N6 -70°; C4-C5-N6-H18 166°; C3-C4-S7-C8 -82°,0.052
4,C1-O2-C3-C4 180°; O2-C3-C4-C5 153°; C3-C4-C5-N6 -177°; C4-C5-N6-H18 -66°; C3-C4-S7-C8 62°,0.058
5,C1-O2-C3-C4 -83°; O2-C3-C4-C5 152°; C3-C4-C5-N6 46°; C4-C5-N6-H18 61°; C3-C4-S7-C8 53°; hydrogen bond N6-H···O9 2.19 Å,0.067

COC[C@@H](CN)SC

conformer,shape,relative energy (eV)
1,C1-O2-C3-C4 180°; O2-C3-C4-C5 67°; C3-C4-C5-N6 -170°; C4-C5-N6-H17 -52°; C3-C4-S7-C8 81°,0.000
2,C1-O2-C3-C4 -176°; O2-C3-C4-C5 60°; C3-C4-C5-N6 60°; C4-C5-N6-H17 66°; C3-C4-S7-C8 162°,0.011
3,C1-O2-C3-C4 180°; O2-C3-C4-C5 58°; C3-C4-C5-N6 -174°; C4-C5-N6-H17 -59°; C3-C4-S7-C8 -70°,0.021
4,C1-O2-C3-C4 179°; O2-C3-C4-C5 -59°; C3-C4-C5-N6 -168°; C4-C5-N6-H17 -55°; C3-C4-S7-C8 -77°,0.025
5,C1-O2-C3-C4 179°; O2-C3-C4-C5 65°; C3-C4-C5-N6 -73°; C4-C5-N6-H17 48°; C3-C4-S7-C8 76°; hydrogen bond N6-H···O2 2.20 Å,0.048

COC[C@@H](CN)[Si](C)(C)C

conformer,shape,relative energy (eV)
1,C1-O2-C3-C4 177°; O2-C3-C4-C5 -73°; C3-C4-C5-N6 -65°; C4-C5-N6-H19 -70°; C3-C4-Si7-C8 157°,0.000
2,C1-O2-C3-C4 180°; O2-C3-C4-C5 -62°; C3-C4-C5-N6 82°; C4-C5-N6-H19 -61°; C3-C4-Si7-C8 70°; hydrogen bond N6-H···O2 2.23 Å,0.007
3,C1-O2-C3-C4 179°; O2-C3-C4-C5 58°; C3-C4-C5-N6 67°; C4-C5-N6-H19 172°; C3-C4-Si7-C8 -162°,0.018
4,C1-O2-C3-C4 -180°; O2-C3-C4-C5 59°; C3-C4-C5-N6 180°; C4-C5-N6-H19 -180°; C3-C4-Si7-C8 33°,0.039
5,C1-O2-C3-C4 180°; O2-C3-C4-C5 -173°; C3-C4-C5-N6 -54°; C4-C5-N6-H19 180°; C3-C4-Si7-C8 -159°,0.047